Calculated reaction enthalpies from bond strengths (gas phase, 298.15 K, bond dissociation enthalpies in kJ/mol, from a machine-learned potential, ±3 kJ/mol)

O=C(OCC(F)(F)F)c1cccc(Cl)c1 + [H][H] -> O=COCC(F)(F)F + Clc1ccccc1; broken C-C in O=C(OCC(F)(F)F)c1cccc(Cl)c1 455.2, H-H in [H][H] 435.4; formed C-H in O=COCC(F)(F)F 419.8, C-H in Clc1ccccc1 472.2; ΔH 890.6 - 892.0 = -1.4 kJ/mol